**Heats of reaction, computed (isolated molecules, 298.15 K, from a machine-learned potential, ±0.02 eV)**

{"reaction": "CC(C)(F)CCN + C = CC(C)(C)F + CCN", "type": "exchange of groups with methane", "delta_h_ev": 0.067, "delta_g_ev": 0.011}
{"reaction": "CC(C)(F)CCN + ClCl = CC(C)(F)C(Cl)CN + Cl", "type": "chlorination of a saturated carbon", "delta_h_ev": -1.338, "delta_g_ev": -1.295}
{"reaction": "CC(C)(F)CCO + ClCl = CC(C)(F)CC(O)Cl + Cl", "type": "chlorination of a saturated carbon", "delta_h_ev": -1.438, "delta_g_ev": -1.422}
{"reaction": "CC(C)(F)CCO + C = CCC(C)(C)F + CO", "type": "exchange of groups with methane", "delta_h_ev": 0.260, "delta_g_ev": 0.158}
{"reaction": "CC(C)(F)CCl + C = CC(C)F + CCCl", "type": "exchange of groups with methane", "delta_h_ev": 0.255, "delta_g_ev": 0.153}
{"reaction": "CC(C)(F)CCl + O = CC(C)(F)CO + Cl", "type": "exchange of chlorine for hydroxyl", "delta_h_ev": 0.192, "delta_g_ev": 0.217}
{"reaction": "CC(C)(F)CO = CC(C)(F)C=O + [H][H]", "type": "loss of hydrogen from the alcohol", "delta_h_ev": 0.897, "delta_g_ev": 0.493}
{"reaction": "CC(C)(F)CO + ClCl = CC(F)(CO)CCl + Cl", "type": "chlorination of a saturated carbon", "delta_h_ev": -1.131, "delta_g_ev": -1.109}
{"reaction": "CC(C)(F)CS + C = CC(C)(C)F + CS", "type": "exchange of groups with methane", "delta_h_ev": 0.123, "delta_g_ev": 0.060}
{"reaction": "CC(C)(F)CS + ClCl = CC(C)(F)C(S)Cl + Cl", "type": "chlorination of a saturated carbon", "delta_h_ev": -1.133, "delta_g_ev": -1.104}
{"reaction": "CC(C)(F)Cc1ccccc1 + ClCl = CC(C)(F)Cc1cccc(Cl)c1 + Cl", "type": "chlorination of the aromatic ring", "delta_h_ev": -1.285, "delta_g_ev": -1.265}
{"reaction": "CC(C)(F)Cc1ccccc1 + ClCl = CC(C)(F)Cc1ccccc1Cl + Cl", "type": "chlorination of the aromatic ring", "delta_h_ev": -1.298, "delta_g_ev": -1.269}
{"reaction": "CC(C)(N)CC(F)(F)F + ClCl = CC(C)(N)C(Cl)C(F)(F)F + Cl", "type": "chlorination of a saturated carbon", "delta_h_ev": -1.068, "delta_g_ev": -1.029}
{"reaction": "CC(C)(N)CC(F)(F)F + C = CC + CC(N)CC(F)(F)F", "type": "exchange of groups with methane", "delta_h_ev": 0.195, "delta_g_ev": 0.128}
{"reaction": "CC(C)(N)CC(N)=O + O = CC(C)(N)CC(=O)O + N", "type": "hydrolysis of the C(=O)-N bond", "delta_h_ev": 0.049, "delta_g_ev": 0.067}
{"reaction": "CC(C)(N)CC(N)=O + C = CC + CC(N)CC(N)=O", "type": "exchange of groups with methane", "delta_h_ev": 0.272, "delta_g_ev": 0.217}